Bonds broken and formed, computed (isolated molecules, 298.15 K, bond dissociation enthalpies in kJ/mol, from a machine-learned potential, ±2 kJ/mol)

CC(=O)C1CCN(C(C)=O)CC1 + hydrogen fluoride, F → fluoromethane, CF + CC(=O)N1CCC(C=O)CC1
Broken: C-C in CC(=O)C1CCN(C(C)=O)CC1 353, F-H in hydrogen fluoride, F 570
Formed: C-F in fluoromethane, CF 461, C-H in CC(=O)N1CCC(C=O)CC1 375
ΔH = 923 - 836 = 87 kJ/mol

N#Cc1ccc(CCOC=O)cc1 + hydrogen, [H][H] → benzonitrile, N#Cc1ccccc1 + CCOC=O
Broken: C-C in N#Cc1ccc(CCOC=O)cc1 437, H-H in hydrogen, [H][H] 435
Formed: C-H in benzonitrile, N#Cc1ccccc1 473, C-H in CCOC=O 431
ΔH = 872 - 904 = -32 kJ/mol

CC(=O)N1CCN(CO)CC1 + hydrogen peroxide, OO → acetic acid, CC(=O)O + OCN1CCN(O)CC1
Broken: C-N in CC(=O)N1CCN(CO)CC1 383, O-O in hydrogen peroxide, OO 210
Formed: C-O in acetic acid, CC(=O)O 457, N-O in OCN1CCN(O)CC1 266
ΔH = 593 - 723 = -130 kJ/mol

O=C(CC(F)(F)F)OCc1ccccc1 + methane, C → toluene, Cc1ccccc1 + COC(=O)CC(F)(F)F
Broken: C-C in O=C(CC(F)(F)F)OCc1ccccc1 429, C-H in methane, C 438
Formed: C-C in toluene, Cc1ccccc1 431, C-H in COC(=O)CC(F)(F)F 418
ΔH = 867 - 849 = 18 kJ/mol

C=CCC(=O)C=C(O)OC(F)(F)F + ammonia, N → C=CN + CC(=O)C=C(O)OC(F)(F)F
Broken: C-C in C=CCC(=O)C=C(O)OC(F)(F)F 396, N-H in ammonia, N 449
Formed: C-N in C=CN 427, C-H in CC(=O)C=C(O)OC(F)(F)F 401
ΔH = 845 - 828 = 17 kJ/mol